Reaction enthalpies from bond strengths, computed (gas phase, 298.15 K, bond dissociation enthalpies in kcal/mol, ±0.5 kcal/mol):

CC=C=CC(=O)OC + bromine, BrBr → bromomethane, CBr + COC(=O)C=C=CBr
Broken: C-C in CC=C=CC(=O)OC 79.4, Br-Br in bromine, BrBr 46.0
Formed: C-Br in bromomethane, CBr 70.2, C-Br in COC(=O)C=C=CBr 55.4
ΔH = 125.4 - 125.6 = -0.2 kcal/mol

CC=C=CC(F)(F)F + hydrogen, [H][H] → CC=C=CC(F)F + hydrogen fluoride, F
Broken: C-F in CC=C=CC(F)(F)F 119.7, H-H in hydrogen, [H][H] 104.1
Formed: C-H in CC=C=CC(F)F 95.0, F-H in hydrogen fluoride, F 136.3
ΔH = 223.8 - 231.3 = -7.5 kcal/mol